**Electron affinities of radicals (computed, isolated molecules, 298.15 K, from a machine-learned potential, ±0.5 kcal/mol)**

radical,anion,electron affinity (kcal/mol)
C[C](N)C(=O)OCC(F)(F)F,C[C-](N)C(=O)OCC(F)(F)F,28.8
CC([NH])C(=O)OCC(F)(F)F,CC([NH-])C(=O)OCC(F)(F)F,35.4
[CH2]C(=O)C(=O)CC(=O)OC,[CH2-]C(=O)C(=O)CC(=O)OC,59.7
Cc1ccc(CC(O)C([O])c2ccco2)cc1,Cc1ccc(CC(O)C([O-])c2ccco2)cc1,64.5
Cc1ccc(CC([O])C(O)c2ccco2)cc1,Cc1ccc(CC([O-])C(O)c2ccco2)cc1,67.8
COC(=O)[CH]C(=O)C(C)=O,COC(=O)[CH-]C(=O)C(C)=O,71.8